**Proton affinities (computed, isolated molecules, 298.15 K, ±0.5 kcal/mol)**

CN(C)CC(O)CC#N:

| ion formed | atom | proton affinity (kcal/mol) |
| --- | --- | --- |
| C[NH+](C)CC(O)CC#N | N | 226.5 |
| CN(C)CC(O)CC#[NH+] | N | 195.0 |

CN(C)CC(O)CCN:

| ion formed | atom | proton affinity (kcal/mol) |
| --- | --- | --- |
| C[NH+](C)CC(O)CCN | N | 242.1 |
| CN(C)CC(O)CC[NH3+] | N | 235.0 |

COC(=O)CC(O)CF:

| ion formed | atom | proton affinity (kcal/mol) |
| --- | --- | --- |
| COC(=[OH+])CC(O)CF | O | 207.4 |
| C[OH+]C(=O)CC(O)CF | O | 191.6 |

COCC(O)CBr:

| ion formed | atom | proton affinity (kcal/mol) |
| --- | --- | --- |
| C[OH+]CC(O)CBr | O | 196.7 |
| COCC([OH2+])CBr | O | 195.8 |